Vibrations of C[C@@]1(C(=O)Nc2cc3ccccc3nn2)C[C@H]2CCC[C@H]21, C17H19N3O (calculated, isolated molecules, harmonic)

Frequencies (harmonic, cm-1): 19, 26, 58, 63, 93, 118, 147, 185, 190, 222, 247, 259, 294, 307, 314, 366, 382, 416, 432, 437, 474, 515, 524, 544, 553, 579, 617, 620, 643, 696, 740, 754, 766, 784, 789, 802, 805, 848, 867, 876, 878, 894, 919, 928, 928, 946, 951, 972, 976, 984, 998, 1004, 1028, 1042, 1053, 1071, 1096, 1110, 1143, 1151, 1161, 1174, 1191, 1199, 1204, 1213, 1227, 1267, 1270, 1282, 1284, 1292, 1292, 1322, 1332, 1340, 1349, 1360, 1361, 1406, 1413, 1436, 1484, 1484, 1486, 1491, 1499, 1507, 1515, 1524, 1555, 1594, 1638, 1666, 1744, 3033, 3038, 3044, 3049, 3061, 3076, 3091, 3092, 3102, 3105, 3108, 3122, 3139, 3183, 3194, 3204, 3214, 3240, 3606
Zero-point energy: 877 kJ/mol
Entropy at 298.15 K (vibrations below 60 cm^-1 counted as 60): 555.9 J/(mol K)
Rotational constants (GHz): 1.049, 0.129, 0.122